Tautomers (calculated, gas phase, 298.15 K, machine-learned potential, ±0.4 kcal/mol)

tautomer A,tautomer B,ΔH (A to B) (kcal/mol),ΔG (A to B) (kcal/mol),B at equilibrium (%)
CSC(=O)CCF,CSC(O)=CCF,19.0,19.1,<1
CSC(=O)CCN,CSC(O)=CCN,16.0,16.4,<1
CSC(=O)CCO,CSC(O)=CCO,20.0,19.8,<1
CSC(=O)CF,CSC(O)=CF,22.0,22.0,<1
CSC(=O)CN(C)C,CSC(O)=CN(C)C,16.1,15.8,<1
CSC(=O)CNC(C)=O,CSC(O)=CNC(C)=O,14.1,15.2,<1
CSC(=O)CNC(C)=O,CSC(O)=CN=C(C)O,24.8,25.5,<1
CSC(=O)CNC(C)=O,C=C(O)NCC(=O)SC,24.8,25.6,<1
CSC(=O)CNC(C)=O,CSC(=O)CN=C(C)O,12.4,14.0,<1
CSC(=O)CP(C)C,CSC(O)=CP(C)C,17.1,16.8,<1
CSC(=O)CS(C)(=O)=O,CSC(O)=CS(C)(=O)=O,11.3,11.8,<1